# Reaction enthalpies from bond strengths, computed (isolated molecules, 298.15 K, bond dissociation enthalpies in kcal/mol, ±0.4 kcal/mol)

CS(=O)COO + hydrogen chloride (Cl) -> CS(=O)CCl + hydrogen peroxide (OO)
Broken: C-O in CS(=O)COO 70.7, Cl-H in hydrogen chloride (Cl) 103.0
Formed: C-Cl in CS(=O)CCl 81.5, O-H in hydrogen peroxide (OO) 86.9
ΔH = 173.7 - 168.4 = 5.3 kcal/mol